# Bonds broken and formed, computed (gas phase, 298.15 K, bond dissociation enthalpies in kJ/mol, from a machine-learned potential, ±2 kJ/mol)

CSCC(N)CC=O + ClCl (chlorine) → CSCC(N)Cl + O=CCCl; broken C-C in CSCC(N)CC=O 316.3, Cl-Cl in ClCl (chlorine) 242.0; formed C-Cl in CSCC(N)Cl 336.9, C-Cl in O=CCCl 312.3; ΔH 558.3 - 649.2 = -90.9 kJ/mol